**Calculated proton affinities of CC(=O)NC1CC(C(F)(F)F)C(=O)O1 (gas phase, 298.15 K, machine-learned potential, ±2 kJ/mol)**

ion formed: atom; proton affinity (kJ/mol)
CC(=[OH+])NC1CC(C(F)(F)F)C(=O)O1: O; 850.4
CC(=O)NC1CC(C(F)(F)F)C(=[OH+])O1: O; 838.2